## Bond lengths and angles of C1CC[C@@H]2CO[C@@H]2COC1 (computed, isolated molecules, atoms numbered as in the SMILES, hydrogens last)

bond: length (Å)
- C1-C2: 1.533
- C2-C3: 1.538
- C3-C4: 1.521
- C4-C5: 1.538
- C5-O6: 1.446
- O6-C7: 1.443
- C7-C8: 1.503
- C8-O9: 1.417
- O9-C10: 1.413
- C10-C1: 1.525
- C7-C4: 1.539

angle: value (degrees)
- C2-C1-C10: 115.1
- C1-C2-C3: 115.5
- C2-C3-C4: 117.6
- C3-C4-C5: 112.7
- C3-C4-C7: 118.7
- C5-C4-C7: 83.4
- C4-C5-O6: 91.6
- C5-O6-C7: 90.3
- O6-C7-C8: 114.1
- O6-C7-C4: 91.7
- C8-C7-C4: 118.6
- C7-C8-O9: 105.2
- C8-O9-C10: 115.1
- O9-C10-C1: 114.6